Tautomers, calculated (gas phase, 298.15 K, machine-learned potential, ±0.02 eV)

tautomer A	tautomer B	ΔH (A to B) (eV)	ΔG (A to B) (eV)	B at equilibrium (%)
C#CCP(C)n1ncnc1SCNC(=C)O	C#CCP(C)n1ncnc1SCNC(C)=O	-1.078	-1.146	>99
C#CCP(C)n1ncnc1SCN=C(C)O	C#CCP(C)n1ncnc1SCNC(C)=O	-0.619	-0.692	>99
[O-][N+](O)=CCC=[N+]([O-])O	O=[N+]([O-])CCC[N+](=O)[O-]	-0.925	-0.943	>99
O=[N+]([O-])CCC=[N+]([O-])O	O=[N+]([O-])CCC[N+](=O)[O-]	-0.383	-0.400	>99